Interaction energies (computed, gas phase, molecules kept rigid in the shapes that they have in contact, zero with the same shapes far apart, from a machine-learned potential, ±0.4 kJ/mol)

**ClCOCBr and CCl, Br···Cl**

| distance (Å) | interaction energy (kJ/mol) |
| --- | --- |
| 3.86 | -11.1 |
| 4.06 | -14.2 |
| 4.26 | -15.0 |
| 4.46 | -14.5 |
| 4.66 | -13.3 |
| 4.96 | -11.0 |
| 5.26 | -8.8 |
| 5.76 | -5.8 |
| 6.26 | -3.7 |
| 7.26 | -1.6 |
| 8.26 | -0.7 |
| 10.26 | -0.2 |

**Cc1ccco1 and c1cc[nH]c1, C···N**

| distance (Å) | interaction energy (kJ/mol) |
| --- | --- |
| 2.69 | -10.7 |
| 2.89 | -22.1 |
| 3.09 | -24.6 |
| 3.29 | -23.1 |
| 3.49 | -20.2 |
| 3.79 | -15.4 |
| 4.09 | -11.4 |
| 4.59 | -6.8 |
| 5.09 | -4.1 |
| 6.09 | -1.6 |
| 7.09 | -0.8 |
| 9.09 | -0.3 |

**NCCC(O)O and CS, H···S**

| distance (Å) | interaction energy (kJ/mol) |
| --- | --- |
| 2.00 | -16.1 |
| 2.20 | -29.0 |
| 2.40 | -32.0 |
| 2.60 | -30.3 |
| 2.80 | -26.7 |
| 3.10 | -20.7 |
| 3.40 | -15.3 |
| 3.90 | -9.0 |
| 4.40 | -5.3 |
| 5.40 | -2.0 |
| 6.40 | -0.8 |
| 8.40 | -0.2 |

**CP(C)C1C=C1 and c1cc[nH]c1, P···H**

| distance (Å) | interaction energy (kJ/mol) |
| --- | --- |
| 2.19 | -12.8 |
| 2.39 | -20.8 |
| 2.59 | -22.7 |
| 2.79 | -21.6 |
| 2.99 | -19.4 |
| 3.29 | -15.5 |
| 3.59 | -12.1 |
| 4.09 | -7.9 |
| 4.59 | -5.3 |
| 5.59 | -2.5 |
| 6.59 | -1.3 |
| 8.59 | -0.5 |

**NCOC(=O)O and CC(N)=O, O···C**

| distance (Å) | interaction energy (kJ/mol) |
| --- | --- |
| 2.55 | -24.2 |
| 2.75 | -35.7 |
| 2.95 | -38.4 |
| 3.15 | -36.8 |
| 3.35 | -33.1 |
| 3.65 | -26.8 |
| 3.95 | -21.1 |
| 4.45 | -14.0 |
| 4.95 | -9.6 |
| 5.95 | -4.9 |
| 6.95 | -2.8 |
| 8.95 | -1.2 |

**[O-][N+]#CCF and O, N···O**

| distance (Å) | interaction energy (kJ/mol) |
| --- | --- |
| 2.42 | -9.0 |
| 2.62 | -20.9 |
| 2.82 | -23.5 |
| 3.02 | -22.2 |
| 3.22 | -19.7 |
| 3.52 | -15.6 |
| 3.82 | -12.2 |
| 4.32 | -8.1 |
| 4.82 | -5.6 |
| 5.82 | -2.9 |
| 6.82 | -1.7 |
| 8.82 | -0.7 |